Geometry, calculated (isolated molecules, Å, at the energy minimum)

26
C11H14O
H 3.938 1.116 -2.516
H -2.258 1.097 -0.131
C 0.555 0.993 -0.283
C -0.439 0.124 -0.737
C 2.125 0.130 -1.917
H -3.161 -0.320 4.184
C 3.500 0.119 -2.522
H 4.165 -0.537 -1.960
H 2.567 1.685 -0.505
C -2.174 -0.048 3.808
H -2.763 1.292 2.130
C -1.799 0.110 -0.081
C 1.813 0.998 -0.867
H 1.350 -1.416 -3.180
C 1.135 -0.738 -2.364
H 3.473 -0.237 -3.550
C -2.241 0.378 2.376
C -0.131 -0.743 -1.781
H 0.336 1.665 0.537
O -1.093 -1.510 1.583
H -0.889 -1.420 -2.153
H -2.446 -0.584 -0.622
H -1.800 0.760 4.437
H -1.520 -0.908 3.924
C -1.721 -0.310 1.358
H -0.522 -1.697 0.833

Structure: C/C=C(\O)Cc1ccc(C)cc1

14
C4H5ClN2O2
O 0.902 -2.633 -0.977
N 1.193 -2.478 0.199
N -0.719 2.008 0.369
C 0.210 -0.262 0.181
H 0.174 1.064 1.903
H -1.437 2.961 -1.322
H 1.161 -1.190 1.879
C -0.121 0.992 0.859
Cl -2.499 0.883 -1.294
O 1.763 -3.299 0.907
C 0.848 -1.222 0.848
H -0.304 1.637 -1.678
H -0.064 -0.434 -0.850
C -1.107 1.974 -1.024

Structure: O=[N+]([O-])/C=C/C=N\CCl

14
C4H5ClN2O2
H -0.455 2.585 0.263
H 2.124 -0.735 -0.771
C -0.341 -0.914 0.063
C 0.018 0.506 0.205
C 1.899 -1.588 -0.132
N -2.174 1.529 -0.317
H 2.420 -2.466 -0.490
N 0.487 -1.882 -0.041
Cl 2.589 -1.231 1.482
O -2.816 2.541 -0.070
H 1.030 0.729 0.516
O -2.617 0.522 -0.851
H -1.392 -1.170 0.076
C -0.771 1.574 0.068

Structure: O=[N+]([O-])/C=C\C=N/CCl

14
C4H5ClN2O2
H -0.986 -2.570 0.127
N -1.034 2.484 -0.058
N 0.834 -1.467 0.145
C 0.095 -2.704 0.164
C 0.843 0.866 0.022
H 1.001 2.988 -0.065
O -1.259 3.675 -0.229
H 1.920 0.766 0.037
O -1.890 1.621 0.086
C 0.372 2.115 -0.028
C 0.127 -0.407 0.046
H 0.383 -3.279 1.037
Cl 0.549 -3.671 -1.260
H -0.956 -0.416 -0.025

Structure: O=[N+]([O-])/C=C\C=N\CCl

27
C11H11NO4
N 0.772 -1.583 1.944
O -0.379 -1.911 1.159
H 2.782 -2.119 1.679
C -0.053 -3.099 0.428
H -0.720 -3.145 -0.429
C 1.395 -2.930 0.044
H -1.256 0.868 1.184
C 1.895 -1.910 1.091
H -3.132 4.299 -0.602
C -1.649 3.308 -1.794
O 0.249 0.319 -0.892
C 1.313 0.313 -0.072
C -0.615 1.409 -0.780
H -2.888 2.749 1.310
H -0.177 -3.982 1.065
C -0.734 2.262 -1.863
H 0.766 -2.236 2.727
H -1.756 3.981 -2.633
C 2.084 -0.984 -0.130
C -1.378 1.563 0.366
H 3.127 -0.737 -0.334
O 1.657 1.215 0.640
O 1.593 -1.990 -1.026
C -2.422 3.486 -0.653
H 1.936 -3.861 -0.115
C -2.285 2.614 0.424
H -0.123 2.100 -2.739

Structure: O=C(Oc1ccccc1)[C@@H]1O[C@@H]2CON[C@@H]21